# Electron affinities of radicals (computed, isolated molecules, 298.15 K, ±0.5 kcal/mol)

radical	anion	electron affinity (kcal/mol)
C=CC(=O)[CH]c1cccs1	C=CC(=O)[CH-]c1cccs1	46.7